Computed positions (Å) and forces (kJ/mol/Å, ±0.9), one bond to hydrogen stretched or pressed. Atoms in the order of the SMILES, hydrogens last

| molecule | bond | relaxed length (Å) | length (Å) | force on H, away from its neighbour (kJ/mol/Å) | energy above the relaxed shape (kJ/mol) |
| --- | --- | --- | --- | --- | --- |
| C=C[C@H](C)C[C@@H](N)C=C | C2–H12 | 1.087 | 1.413 | -438.8 | 97.0 |
| C=C[C@H](O)c1ccc(N)cc1 | C6–H17 | 1.082 | 1.406 | -460.1 | 100.2 |

## C=C[C@H](C)C[C@@H](N)C=C

atom x y z Fx Fy Fz
C1 -1.689 -0.848 3.035 -39.4 22.0 -3.5
C2 -1.506 0.014 2.037 -269.0 218.0 -95.0
C3 -0.233 0.160 1.258 -26.0 31.3 -18.3
C4 0.319 1.576 1.404 2.9 2.4 -2.6
C5 -0.491 -0.197 -0.209 -0.3 -1.2 -5.3
C6 0.734 -0.129 -1.116 -0.1 -2.6 1.4
N7 1.786 -0.994 -0.570 0.9 1.6 0.4
C8 0.362 -0.480 -2.528 -0.3 -1.8 0.0
C9 0.545 0.327 -3.572 -1.0 0.8 -2.0
H10 -2.628 -0.910 3.566 2.6 -1.6 -0.3
H11 -0.895 -1.513 3.350 5.0 3.0 -5.6
H12 -2.566 0.870 1.661 329.9 -265.2 115.7
H13 0.501 -0.541 1.661 -5.8 -3.4 6.0
H14 1.293 1.668 0.925 -0.2 -1.2 0.8
H15 0.435 1.835 2.455 -0.8 -0.1 0.8
H16 -0.358 2.303 0.949 0.2 -3.8 1.6
H17 -1.258 0.469 -0.615 0.3 -0.3 3.4
H18 -0.904 -1.211 -0.260 -0.2 0.6 0.2
H19 1.125 0.890 -1.117 0.7 1.8 0.4
H20 1.440 -1.944 -0.494 -0.5 -1.0 -0.4
H21 2.567 -1.026 -1.212 0.3 -0.2 0.3
H22 -0.064 -1.468 -2.677 0.5 0.8 0.6
H23 0.968 1.315 -3.442 0.2 0.1 -0.5
H24 0.275 0.031 -4.576 0.3 0.1 2.1

## C=C[C@H](O)c1ccc(N)cc1

atom x y z Fx Fy Fz
C1 2.249 2.215 1.792 1.8 4.6 -1.5
C2 1.934 0.948 1.537 -1.1 -5.4 4.0
C3 1.861 0.344 0.167 3.9 3.5 -0.4
O4 2.285 1.318 -0.778 1.4 -1.9 1.7
C5 0.471 -0.160 -0.143 10.3 37.3 10.4
C6 -0.614 0.719 -0.144 54.0 374.6 87.4
C7 -1.889 0.276 -0.451 -1.9 34.8 5.7
C8 -2.118 -1.070 -0.758 4.4 -5.4 -0.1
N9 -3.395 -1.504 -1.121 1.0 1.0 1.6
C10 -1.039 -1.952 -0.757 -0.9 -2.2 -0.2
C11 0.239 -1.495 -0.454 -8.7 1.0 -1.5
H12 2.272 2.585 2.806 0.3 -0.8 -0.2
H13 2.492 2.897 0.990 -0.2 -1.4 1.3
H14 1.693 0.267 2.346 0.3 2.1 -2.6
H15 2.541 -0.517 0.140 0.4 -1.3 -0.3
H16 2.025 1.004 -1.645 -0.5 0.3 -1.5
H17 -0.400 2.072 0.175 -65.9 -443.5 -103.5
H18 -2.719 0.971 -0.454 -0.3 -2.4 -0.3
H19 -3.562 -2.483 -0.954 1.1 2.0 -0.4
H20 -4.142 -0.939 -0.754 -0.1 0.0 -0.3
H21 -1.200 -2.994 -1.001 0.4 0.2 0.1
H22 1.067 -2.193 -0.460 0.3 3.0 0.6